Bond dissociation enthalpy by substituent (calculated, gas phase, 298.15 K, from a machine-learned potential, ±0.02 eV)

substituent      molecule              product                       bond dissociation enthalpy (eV)
bromo            NC(CBr)CCO            N[CH]CBr + [CH2]CO            3.436
nitro            NC(CCO)C[N+](=O)[O-]  N[CH]C[N+](=O)[O-] + [CH2]CO  3.490
methylsulfonyl   CS(=O)(=O)CC(N)CCO    CS(=O)(=O)C[CH]N + [CH2]CO    3.527
acetoxy          CC(=O)OCC(N)CCO       CC(=O)OC[CH]N + [CH2]CO       3.574
formyl           NC(CC=O)CCO           N[CH]CC=O + [CH2]CO           3.590
tert-butyl       CC(C)(C)CC(N)CCO      CC(C)(C)C[CH]N + [CH2]CO      3.594
methylthio       CSCC(N)CCO            CSC[CH]N + [CH2]CO            3.598
trifluoromethyl  NC(CCO)CC(F)(F)F      N[CH]CC(F)(F)F + [CH2]CO      3.601
chloro           NC(CCl)CCO            N[CH]CCl + [CH2]CO            3.607
aminomethyl      NCCC(N)CCO            N[CH]CCN + [CH2]CO            3.615
acetyl           CC(=O)CC(N)CCO        CC(=O)C[CH]N + [CH2]CO        3.631
ethyl            CCCC(N)CCO            CCC[CH]N + [CH2]CO            3.636
mercapto         NC(CS)CCO             N[CH]CS + [CH2]CO             3.647
amino            NCC(N)CCO             N[CH]CN + [CH2]CO             3.647
acetamido        CC(=O)NCC(N)CCO       CC(=O)NC[CH]N + [CH2]CO       3.651
carboxy          NC(CCO)CC(=O)O        N[CH]CC(=O)O + [CH2]CO        3.654
dimethylamino    CN(C)CC(N)CCO         CN(C)C[CH]N + [CH2]CO         3.656
fluoro           NC(CF)CCO             N[CH]CF + [CH2]CO             3.661
hydroxymethyl    NC(CCO)CCO            N[CH]CCO + [CH2]CO            3.665
isopropyl        CC(C)CC(N)CCO         CC(C)C[CH]N + [CH2]CO         3.666
vinyl            C=CCC(N)CCO           C=CC[CH]N + [CH2]CO           3.675
carbamoyl        NC(=O)CC(N)CCO        N[CH]CC(N)=O + [CH2]CO        3.688
benzyl           NC(CCO)CCc1ccccc1     N[CH]CCc1ccccc1 + [CH2]CO     3.691
methoxy          COCC(N)CCO            COC[CH]N + [CH2]CO            3.699
cyclopropyl      NC(CCO)CC1CC1         N[CH]CC1CC1 + [CH2]CO         3.700
phenyl           NC(CCO)Cc1ccccc1      N[CH]Cc1ccccc1 + [CH2]CO      3.701
methoxycarbonyl  COC(=O)CC(N)CCO       COC(=O)C[CH]N + [CH2]CO       3.708
hydroxy          NC(CO)CCO             N[CH]CO + [CH2]CO             3.711
ethynyl          C#CCC(N)CCO           C#CC[CH]N + [CH2]CO           3.712
H                CC(N)CCO              C[CH]N + [CH2]CO              3.713
cyano            N#CCC(N)CCO           N#CC[CH]N + [CH2]CO           3.717
methyl           CCC(N)CCO             CC[CH]N + [CH2]CO             3.729